Calculated proton affinities of COC(=O)C(N)C(=O)OCC1CC1 (gas phase, 298.15 K, ±0.02 eV):

ion formed: atom; proton affinity (eV)
- COC(=O)C([NH3+])C(=O)OCC1CC1: N; 9.665
- COC(=O)C(N)C(=[OH+])OCC1CC1: O; 9.217
- COC(=[OH+])C(N)C(=O)OCC1CC1: O; 9.115